Geometry, computed (isolated molecules, Å, at the energy minimum)

C=C[C@H](S/C=C\O)C(C)(C)C, C9H16OS:

27
C=C[C@H](S/C=C\O)C(C)(C)C
C 2.146 -1.613 0.681
C 0.924 -1.493 0.163
C 0.182 -0.199 0.101
S -1.225 -0.292 1.291
C -0.342 -0.299 2.807
C -0.260 0.823 3.536
O -0.779 2.015 3.190
C -0.325 0.193 -1.306
C 0.878 0.210 -2.250
C -1.368 -0.790 -1.833
C -0.926 1.597 -1.260
H 2.645 -2.570 0.734
H 2.675 -0.752 1.068
H 0.403 -2.371 -0.201
H 0.830 0.602 0.464
H 0.110 -1.212 3.162
H 0.245 0.852 4.491
H -1.224 1.881 2.338
H 1.646 0.898 -1.891
H 1.328 -0.777 -2.342
H 0.564 0.539 -3.241
H -1.690 -0.481 -2.828
H -0.966 -1.800 -1.914
H -2.249 -0.825 -1.192
H -1.197 1.918 -2.266
H -1.821 1.632 -0.641
H -0.205 2.314 -0.861

Rotational constants (GHz): 1.312, 0.659, 0.546

COC=C=CCOC, C6H10O2:

18
COC=C=CCOC
C 1.476 -0.845 1.798
O 1.796 0.491 2.141
C 0.974 1.422 1.584
C -0.062 1.182 0.813
C -1.084 0.998 0.013
C -0.972 0.939 -1.488
O -1.533 -0.243 -2.020
C -0.777 -1.388 -1.694
H 2.205 -1.473 2.298
H 0.469 -1.100 2.133
H 1.536 -0.989 0.717
H 1.264 2.426 1.854
H -2.083 0.875 0.420
H -1.537 1.757 -1.933
H 0.078 1.035 -1.782
H -0.767 -1.572 -0.616
H 0.257 -1.284 -2.040
H -1.241 -2.230 -2.197

Rotational constants (GHz): 3.769, 1.049, 0.866

FCO[C@H](F)c1nnsn1, C3H3F2N3OS:

13
FCO[C@H](F)c1nnsn1
F 1.600 -0.496 2.316
C 0.546 0.379 2.210
O -0.230 0.056 1.104
C 0.383 0.329 -0.103
F 0.475 1.694 -0.277
C -0.457 -0.248 -1.200
N 0.134 -1.003 -2.168
N -0.736 -1.408 -3.040
S -2.223 -0.830 -2.612
N -1.756 -0.046 -1.284
H -0.091 0.261 3.079
H 0.960 1.382 2.129
H 1.395 -0.070 -0.152

Rotational constants (GHz): 2.927, 0.582, 0.572

NS(=O)(=O)[C@H]1C[C@H]2NCCC[C@H]2CCN1[C@H](O)c1ccnnn1, C13H22N6O3S:

45
NS(=O)(=O)[C@H]1C[C@H]2NCCC[C@H]2CCN1[C@H](O)c1ccnnn1
N -3.952 -1.284 0.601
S -2.705 -1.652 -0.407
O -2.195 -2.939 -0.037
O -3.148 -1.400 -1.744
C -1.479 -0.391 0.019
C -1.006 -0.519 1.456
C -0.250 0.723 1.986
N 1.005 0.280 2.579
C 1.695 1.352 3.286
C 1.884 2.624 2.463
C 0.554 3.057 1.851
C -0.082 1.929 1.026
C 0.756 1.673 -0.232
C 0.061 0.897 -1.349
N -0.451 -0.419 -0.989
C 0.495 -1.499 -0.956
O 1.659 -1.230 -0.200
C 0.868 -1.870 -2.380
C -0.084 -2.015 -3.379
C 0.421 -2.385 -4.603
N 1.735 -2.578 -4.815
N 2.583 -2.417 -3.828
N 2.160 -2.072 -2.616
H -4.107 -2.015 1.280
H -4.784 -1.055 0.077
H -2.048 0.528 -0.124
H -0.350 -1.386 1.536
H -1.861 -0.714 2.103
H -0.841 1.120 2.819
H 1.592 -0.128 1.860
H 1.099 1.590 4.173
H 2.653 0.970 3.637
H 2.283 3.419 3.096
H 2.619 2.446 1.675
H -0.132 3.336 2.657
H 0.688 3.943 1.227
H -1.078 2.270 0.720
H 1.040 2.644 -0.649
H 1.678 1.160 0.031
H -0.783 1.478 -1.731
H 0.756 0.765 -2.180
H -0.019 -2.362 -0.525
H 2.410 -1.502 -0.750
H -1.134 -1.837 -3.193
H -0.208 -2.537 -5.468

Rotational constants (GHz): 0.327, 0.197, 0.142

NS(=O)(=O)[C@H]1C[C@H]2NCCC[C@@H]2CCN1[C@@H](O)c1ccnnn1, C13H22N6O3S:

45
NS(=O)(=O)[C@H]1C[C@H]2NCCC[C@@H]2CCN1[C@@H](O)c1ccnnn1
N 2.178 -2.944 1.091
S 0.538 -2.923 1.229
O 0.018 -3.911 0.317
O 0.208 -2.983 2.618
C 0.071 -1.297 0.557
C 0.584 -0.194 1.469
C 0.201 1.208 0.987
N 0.009 2.029 2.185
C -0.335 3.413 1.880
C 0.675 4.096 0.968
C 0.864 3.267 -0.294
C 1.229 1.814 0.015
C 1.393 1.055 -1.301
C 1.653 -0.440 -1.171
N 0.458 -1.186 -0.804
C -0.382 -1.628 -1.878
O -0.121 -2.941 -2.318
C -1.855 -1.435 -1.562
C -2.764 -2.470 -1.478
C -4.057 -2.089 -1.176
N -4.408 -0.812 -1.002
N -3.489 0.133 -1.118
N -2.230 -0.162 -1.385
H 2.612 -3.071 1.994
H 2.489 -3.617 0.407
H -1.019 -1.341 0.648
H 1.669 -0.272 1.581
H 0.142 -0.348 2.452
H -0.768 1.162 0.477
H 0.864 2.014 2.733
H -0.444 3.952 2.822
H -1.316 3.406 1.397
H 1.629 4.192 1.495
H 0.340 5.104 0.718
H -0.069 3.269 -0.868
H 1.630 3.705 -0.936
H 2.195 1.804 0.541
H 2.219 1.512 -1.854
H 0.491 1.194 -1.905
H 2.001 -0.843 -2.123
H 2.444 -0.642 -0.449
H -0.173 -0.989 -2.738
H -0.041 -3.488 -1.524
H -2.474 -3.497 -1.636
H -4.860 -2.805 -1.066

Rotational constants (GHz): 0.301, 0.215, 0.165

NS(=O)(=O)[C@H]1C[C@@H]2NCCC[C@H]2CCN1[C@H](O)c1ccnnn1, C13H22N6O3S:

45
NS(=O)(=O)[C@H]1C[C@@H]2NCCC[C@H]2CCN1[C@H](O)c1ccnnn1
N -2.334 -2.768 1.302
S -2.062 -1.898 -0.083
O -2.940 -0.770 -0.013
O -2.094 -2.794 -1.200
C -0.327 -1.401 0.144
C 0.250 -0.889 -1.174
C -0.464 0.262 -1.877
N 0.023 0.300 -3.256
C -0.719 1.262 -4.065
C -0.511 2.659 -3.508
C -0.921 2.705 -2.042
C -0.207 1.622 -1.235
C -0.618 1.677 0.231
C 0.237 0.822 1.159
N -0.230 -0.557 1.309
C 0.275 -1.215 2.494
O -0.307 -0.679 3.658
C 1.775 -1.098 2.664
C 2.396 -0.591 3.789
C 3.776 -0.568 3.732
N 4.458 -1.007 2.671
N 3.800 -1.485 1.629
N 2.481 -1.533 1.614
H -2.377 -3.757 1.096
H -3.187 -2.444 1.737
H 0.161 -2.358 0.336
H 0.249 -1.746 -1.849
H 1.296 -0.632 -0.997
H -1.550 0.086 -1.854
H -0.079 -0.622 -3.661
H -1.798 1.039 -4.073
H -0.359 1.198 -5.091
H 0.545 2.921 -3.602
H -1.086 3.380 -4.091
H -0.707 3.686 -1.613
H -2.002 2.548 -1.958
H 0.873 1.801 -1.301
H -1.668 1.399 0.345
H -0.523 2.714 0.562
H 1.283 0.858 0.827
H 0.203 1.243 2.163
H 0.030 -2.274 2.398
H -1.254 -0.662 3.495
H 1.832 -0.241 4.639
H 4.381 -0.194 4.545

Rotational constants (GHz): 0.343, 0.179, 0.144